## Effects of one substituent (calculated, isolated molecules, 298.15 K, ±0.5 kcal/mol)

### Bond dissociation enthalpy

{"substituent": "ethynyl", "molecule": "C#CCOC(=O)NCC1CC1", "product": "C#C[CH2] + [O]C(=O)NCC1CC1", "bond_dissociation_enthalpy_kcal_per_mol": 74.4}
{"substituent": "phenyl", "molecule": "O=C(NCC1CC1)OCc1ccccc1", "product": "[O]C(=O)NCC1CC1 + [CH2]c1ccccc1", "bond_dissociation_enthalpy_kcal_per_mol": 76.5}
{"substituent": "formyl", "molecule": "O=CCOC(=O)NCC1CC1", "product": "[CH2]C=O + [O]C(=O)NCC1CC1", "bond_dissociation_enthalpy_kcal_per_mol": 80.2}
{"substituent": "methylthio", "molecule": "CSCOC(=O)NCC1CC1", "product": "[CH2]SC + [O]C(=O)NCC1CC1", "bond_dissociation_enthalpy_kcal_per_mol": 80.9}
{"substituent": "carboxy", "molecule": "O=C(O)COC(=O)NCC1CC1", "product": "[CH2]C(=O)O + [O]C(=O)NCC1CC1", "bond_dissociation_enthalpy_kcal_per_mol": 83.0}
{"substituent": "carbamoyl", "molecule": "NC(=O)COC(=O)NCC1CC1", "product": "[CH2]C(N)=O + [O]C(=O)NCC1CC1", "bond_dissociation_enthalpy_kcal_per_mol": 85.3}
{"substituent": "dimethylamino", "molecule": "CN(C)COC(=O)NCC1CC1", "product": "[CH2]N(C)C + [O]C(=O)NCC1CC1", "bond_dissociation_enthalpy_kcal_per_mol": 85.6}
{"substituent": "bromo", "molecule": "O=C(NCC1CC1)OCBr", "product": "[O]C(=O)NCC1CC1 + [CH2]Br", "bond_dissociation_enthalpy_kcal_per_mol": 87.5}
{"substituent": "aminomethyl", "molecule": "NCCOC(=O)NCC1CC1", "product": "[CH2]CN + [O]C(=O)NCC1CC1", "bond_dissociation_enthalpy_kcal_per_mol": 90.1}
{"substituent": "tert-butyl", "molecule": "CC(C)(C)COC(=O)NCC1CC1", "product": "[CH2]C(C)(C)C + [O]C(=O)NCC1CC1", "bond_dissociation_enthalpy_kcal_per_mol": 90.5}
{"substituent": "fluoro", "molecule": "O=C(NCC1CC1)OCF", "product": "[O]C(=O)NCC1CC1 + [CH2]F", "bond_dissociation_enthalpy_kcal_per_mol": 92.9}
{"substituent": "hydroxy", "molecule": "O=C(NCC1CC1)OCO", "product": "[O]C(=O)NCC1CC1 + [CH2]O", "bond_dissociation_enthalpy_kcal_per_mol": 93.6}

{"substituent": "tert-butyl", "molecule": "CN(Cc1ccccc1)C(=O)CC(C)(C)C", "product": "C[N]C(=O)CC(C)(C)C + [CH2]c1ccccc1", "bond_dissociation_enthalpy_kcal_per_mol": 77.8}
{"substituent": "H", "molecule": "CC(=O)N(C)Cc1ccccc1", "product": "C[N]C(C)=O + [CH2]c1ccccc1", "bond_dissociation_enthalpy_kcal_per_mol": 77.9}
{"substituent": "acetoxy", "molecule": "CC(=O)OCC(=O)N(C)Cc1ccccc1", "product": "C[N]C(=O)COC(C)=O + [CH2]c1ccccc1", "bond_dissociation_enthalpy_kcal_per_mol": 78.3}
{"substituent": "chloro", "molecule": "CN(Cc1ccccc1)C(=O)CCl", "product": "C[N]C(=O)CCl + [CH2]c1ccccc1", "bond_dissociation_enthalpy_kcal_per_mol": 78.3}
{"substituent": "ethynyl", "molecule": "C#CCC(=O)N(C)Cc1ccccc1", "product": "C#CCC(=O)[N]C + [CH2]c1ccccc1", "bond_dissociation_enthalpy_kcal_per_mol": 78.5}
{"substituent": "phenyl", "molecule": "CN(Cc1ccccc1)C(=O)Cc1ccccc1", "product": "C[N]C(=O)Cc1ccccc1 + [CH2]c1ccccc1", "bond_dissociation_enthalpy_kcal_per_mol": 78.5}
{"substituent": "methoxy", "molecule": "COCC(=O)N(C)Cc1ccccc1", "product": "C[N]C(=O)COC + [CH2]c1ccccc1", "bond_dissociation_enthalpy_kcal_per_mol": 78.7}
{"substituent": "vinyl", "molecule": "C=CCC(=O)N(C)Cc1ccccc1", "product": "C=CCC(=O)[N]C + [CH2]c1ccccc1", "bond_dissociation_enthalpy_kcal_per_mol": 78.9}
{"substituent": "dimethylamino", "molecule": "CN(C)CC(=O)N(C)Cc1ccccc1", "product": "C[N]C(=O)CN(C)C + [CH2]c1ccccc1", "bond_dissociation_enthalpy_kcal_per_mol": 79.0}
{"substituent": "acetamido", "molecule": "CC(=O)NCC(=O)N(C)Cc1ccccc1", "product": "C[N]C(=O)CNC(C)=O + [CH2]c1ccccc1", "bond_dissociation_enthalpy_kcal_per_mol": 79.6}
{"substituent": "nitro", "molecule": "CN(Cc1ccccc1)C(=O)C[N+](=O)[O-]", "product": "C[N]C(=O)C[N+](=O)[O-] + [CH2]c1ccccc1", "bond_dissociation_enthalpy_kcal_per_mol": 79.7}
{"substituent": "methylsulfonyl", "molecule": "CN(Cc1ccccc1)C(=O)CS(C)(=O)=O", "product": "C[N]C(=O)CS(C)(=O)=O + [CH2]c1ccccc1", "bond_dissociation_enthalpy_kcal_per_mol": 79.7}

### Proton affinity

{"substituent": "nitro", "molecule": "CC(C)c1cnc([N+](=O)[O-])nc1", "product": "CC(C)c1cnc([N+](=O)[O-])[nH+]c1", "proton_affinity_kcal_per_mol": 206.7}
{"substituent": "bromo", "molecule": "CC(C)c1cnc(Br)nc1", "product": "CC(C)c1cnc(Br)[nH+]c1", "proton_affinity_kcal_per_mol": 214.1}
{"substituent": "carboxy", "molecule": "CC(C)c1cnc(C(=O)O)nc1", "product": "CC(C)c1cnc(C(=O)O)[nH+]c1", "proton_affinity_kcal_per_mol": 217.4}
{"substituent": "mercapto", "molecule": "CC(C)c1cnc(S)nc1", "product": "CC(C)c1cnc(S)[nH+]c1", "proton_affinity_kcal_per_mol": 218.3}
{"substituent": "hydroxy", "molecule": "CC(C)c1cnc(O)nc1", "product": "CC(C)c1cnc(O)[nH+]c1", "proton_affinity_kcal_per_mol": 219.9}
{"substituent": "acetoxy", "molecule": "CC(=O)Oc1ncc(C(C)C)cn1", "product": "CC(=O)Oc1ncc(C(C)C)c[nH+]1", "proton_affinity_kcal_per_mol": 222.6}
{"substituent": "vinyl", "molecule": "C=Cc1ncc(C(C)C)cn1", "product": "C=Cc1ncc(C(C)C)c[nH+]1", "proton_affinity_kcal_per_mol": 223.1}
{"substituent": "cyclopropyl", "molecule": "CC(C)c1cnc(C2CC2)nc1", "product": "CC(C)c1cnc(C2CC2)[nH+]c1", "proton_affinity_kcal_per_mol": 223.2}
{"substituent": "amino", "molecule": "CC(C)c1cnc(N)nc1", "product": "CC(C)c1cnc(N)[nH+]c1", "proton_affinity_kcal_per_mol": 223.7}
{"substituent": "carbamoyl", "molecule": "CC(C)c1cnc(C(N)=O)nc1", "product": "CC(C)c1cnc(C(N)=O)[nH+]c1", "proton_affinity_kcal_per_mol": 225.0}
{"substituent": "tert-butyl", "molecule": "CC(C)c1cnc(C(C)(C)C)nc1", "product": "CC(C)c1cnc(C(C)(C)C)[nH+]c1", "proton_affinity_kcal_per_mol": 226.9}
{"substituent": "aminomethyl", "molecule": "CC(C)c1cnc(CN)nc1", "product": "CC(C)c1cnc(CN)[nH+]c1", "proton_affinity_kcal_per_mol": 231.1}